## Computed vibrations (gas phase, harmonic)

### CC(=O)Nc1c(C)cccc1Oc1cncnc1, C13H13N3O2

Harmonic vibrations (cm^-1): 23, 39, 62, 64, 80, 87, 106, 148, 191, 201, 236, 274, 299, 316, 338, 382, 424, 481, 499, 515, 524, 533, 547, 582, 614, 619, 647, 649, 736, 736, 757, 800, 849, 871, 912, 914, 953, 970, 986, 990, 992, 1013, 1044, 1049, 1059, 1067, 1105, 1136, 1180, 1198, 1217, 1246, 1258, 1261, 1285, 1299, 1328, 1369, 1401, 1417, 1447, 1465, 1472, 1479, 1485, 1494, 1503, 1519, 1536, 1605, 1618, 1641, 1656, 1773, 3046, 3047, 3121, 3121, 3134, 3172, 3177, 3184, 3186, 3201, 3202, 3216, 3610
Zero-point energy: 152.9 kcal/mol
Entropy at 298.15 K (vibrations below 60 cm^-1 counted as 60): 539.8 J/(mol K)
Rotational constants (GHz): 0.688, 0.360, 0.276

### CC(=O)Nc1c(C)cncc1CC(=O)c1cccnc1, C15H15N3O2

Harmonic vibrations (cm^-1): 20, 26, 53, 69, 78, 82, 93, 113, 153, 167, 179, 211, 243, 287, 310, 318, 347, 387, 409, 421, 459, 472, 503, 519, 557, 574, 595, 617, 622, 635, 692, 713, 725, 743, 767, 804, 856, 872, 911, 946, 946, 956, 964, 996, 1000, 1019, 1023, 1033, 1042, 1052, 1060, 1068, 1073, 1128, 1169, 1196, 1225, 1249, 1269, 1276, 1281, 1298, 1309, 1326, 1340, 1366, 1407, 1419, 1449, 1452, 1478, 1483, 1488, 1496, 1498, 1514, 1519, 1550, 1615, 1625, 1636, 1640, 1715, 1767, 3045, 3054, 3072, 3118, 3130, 3134, 3135, 3154, 3162, 3164, 3179, 3196, 3205, 3218, 3510
Zero-point energy: 175.0 kcal/mol
Entropy at 298.15 K (vibrations below 60 cm^-1 counted as 60): 575.8 J/(mol K)
Rotational constants (GHz): 0.614, 0.209, 0.172

### CC(=O)Nc1c(CN)coc1/C=N\O, C8H11N3O3

Harmonic vibrations (cm^-1): 51, 58, 78, 86, 90, 112, 147, 189, 203, 261, 274, 306, 322, 367, 409, 435, 473, 542, 557, 581, 610, 635, 664, 718, 730, 811, 818, 835, 897, 900, 921, 966, 1014, 1016, 1048, 1059, 1089, 1149, 1182, 1215, 1269, 1286, 1299, 1335, 1340, 1387, 1405, 1433, 1462, 1477, 1497, 1517, 1531, 1589, 1657, 1671, 1697, 1759, 3013, 3054, 3072, 3129, 3168, 3185, 3281, 3492, 3567, 3577, 3844
Zero-point energy: 124.1 kcal/mol
Entropy at 298.15 K (vibrations below 60 cm^-1 counted as 60): 496.8 J/(mol K)
Rotational constants (GHz): 0.862, 0.620, 0.387

### CC(=O)Nc1c(COc2ncc[nH]2)[nH]c(Br)c1C(C)(C)C, C14H19BrN4O2

Harmonic vibrations (cm^-1): 26, 40, 40, 51, 58, 66, 77, 97, 134, 145, 151, 159, 178, 230, 246, 254, 262, 280, 296, 309, 326, 347, 360, 371, 396, 404, 444, 488, 491, 515, 530, 547, 581, 608, 626, 634, 682, 697, 700, 716, 720, 748, 793, 816, 853, 858, 919, 925, 943, 955, 960, 972, 1002, 1025, 1034, 1052, 1056, 1056, 1062, 1089, 1137, 1177, 1191, 1212, 1244, 1252, 1287, 1300, 1309, 1347, 1360, 1376, 1400, 1400, 1403, 1415, 1421, 1431, 1453, 1476, 1483, 1486, 1488, 1491, 1494, 1499, 1509, 1515, 1519, 1524, 1538, 1563, 1608, 1631, 1755, 3029, 3032, 3037, 3050, 3077, 3100, 3101, 3108, 3120, 3127, 3129, 3135, 3154, 3173, 3270, 3297, 3526, 3602, 3682
Zero-point energy: 204.2 kcal/mol
Entropy at 298.15 K (vibrations below 60 cm^-1 counted as 60): 643.6 J/(mol K)
Rotational constants (GHz): 0.290, 0.205, 0.132